Computed vibrations (isolated molecules, harmonic)

C=CCC(=O)C(=O)Cc1cccs1, C10H10O2S

Harmonic vibrations (cm^-1): 18, 25, 44, 60, 82, 89, 155, 212, 258, 287, 360, 371, 410, 490, 524, 539, 579, 581, 616, 662, 711, 745, 766, 824, 853, 869, 905, 920, 934, 944, 962, 1011, 1020, 1063, 1096, 1129, 1133, 1203, 1232, 1263, 1298, 1306, 1326, 1371, 1397, 1435, 1464, 1470, 1475, 1575, 1700, 1764, 1767, 3036, 3078, 3079, 3142, 3146, 3176, 3214, 3227, 3241, 3256
Zero-point energy: 459.9 kJ/mol
Entropy at 298.15 K (vibrations below 60 cm^-1 counted as 60): 485.9 J/(mol K)
Rotational constants (GHz): 1.133, 0.421, 0.371

C=CCCC(=O)C(=O)CC, C8H12O2

Harmonic vibrations (cm^-1): 32, 38, 72, 83, 107, 156, 206, 235, 274, 325, 345, 356, 441, 519, 576, 644, 696, 757, 782, 851, 901, 933, 938, 996, 1013, 1032, 1044, 1088, 1111, 1149, 1196, 1224, 1274, 1279, 1317, 1362, 1384, 1408, 1426, 1448, 1454, 1459, 1487, 1504, 1509, 1693, 1760, 1768, 3042, 3047, 3049, 3056, 3081, 3085, 3097, 3136, 3136, 3141, 3168, 3235
Zero-point energy: 484.0 kJ/mol
Entropy at 298.15 K (vibrations below 60 cm^-1 counted as 60): 448.7 J/(mol K)
Rotational constants (GHz): 3.263, 0.572, 0.544

C=CCCC(=O)C(=O)CC(F)(F)F, C8H9F3O2

Harmonic vibrations (cm^-1): 24, 36, 50, 86, 101, 115, 124, 194, 207, 287, 327, 333, 349, 413, 432, 520, 530, 540, 570, 650, 663, 683, 818, 849, 871, 906, 926, 953, 974, 1003, 1025, 1037, 1117, 1129, 1186, 1214, 1243, 1280, 1299, 1314, 1324, 1348, 1369, 1422, 1449, 1459, 1466, 1501, 1690, 1764, 1781, 3056, 3062, 3085, 3111, 3127, 3133, 3138, 3148, 3235
Zero-point energy: 424.9 kJ/mol
Entropy at 298.15 K (vibrations below 60 cm^-1 counted as 60): 486.0 J/(mol K)
Rotational constants (GHz): 1.308, 0.486, 0.441

C=CCCC(=O)C(=O)CCC#N, C9H11NO2

Harmonic vibrations (cm^-1): 35, 44, 58, 83, 92, 122, 159, 196, 214, 292, 298, 346, 361, 412, 435, 527, 536, 586, 651, 679, 729, 834, 854, 900, 946, 961, 968, 992, 1007, 1026, 1038, 1070, 1131, 1194, 1214, 1239, 1253, 1293, 1323, 1347, 1365, 1367, 1407, 1453, 1461, 1466, 1472, 1500, 1691, 1762, 1769, 2300, 3052, 3061, 3065, 3079, 3107, 3109, 3124, 3130, 3139, 3147, 3236
Zero-point energy: 482.7 kJ/mol
Entropy at 298.15 K (vibrations below 60 cm^-1 counted as 60): 476.5 J/(mol K)
Rotational constants (GHz): 1.239, 0.736, 0.575

C=CCCC(=O)C(=O)CCCO, C9H14O3

Harmonic vibrations (cm^-1): 8, 23, 39, 82, 100, 121, 133, 167, 236, 270, 300, 304, 344, 346, 405, 446, 503, 525, 587, 640, 699, 752, 822, 853, 886, 919, 929, 938, 962, 1003, 1030, 1030, 1051, 1087, 1119, 1147, 1167, 1194, 1222, 1237, 1279, 1296, 1318, 1362, 1371, 1388, 1397, 1416, 1436, 1449, 1451, 1460, 1486, 1486, 1522, 1694, 1759, 1766, 3024, 3036, 3042, 3046, 3052, 3084, 3088, 3093, 3098, 3104, 3141, 3165, 3234, 3818
Zero-point energy: 574.1 kJ/mol
Entropy at 298.15 K (vibrations below 60 cm^-1 counted as 60): 488.1 J/(mol K)
Rotational constants (GHz): 2.442, 0.375, 0.362

C=CCCC(=O)C(=O)CCOC, C9H14O3

Harmonic vibrations (cm^-1): 29, 39, 47, 80, 84, 118, 123, 168, 205, 239, 242, 265, 316, 349, 370, 434, 515, 554, 585, 641, 673, 735, 841, 863, 912, 934, 935, 985, 1010, 1029, 1047, 1050, 1099, 1153, 1164, 1187, 1195, 1210, 1246, 1270, 1273, 1297, 1316, 1352, 1360, 1404, 1423, 1450, 1458, 1459, 1481, 1486, 1497, 1511, 1533, 1693, 1758, 1770, 3000, 3012, 3044, 3047, 3054, 3061, 3066, 3084, 3097, 3130, 3140, 3147, 3162, 3232
Zero-point energy: 572.6 kJ/mol
Entropy at 298.15 K (vibrations below 60 cm^-1 counted as 60): 494.4 J/(mol K)
Rotational constants (GHz): 1.172, 0.701, 0.521